## Calculated deprotonation enthalpies of COC(=O)c1ccc2ccc(C(C)=O)cc2n1 (isolated molecules, 298.15 K, machine-learned potential, ±3 kJ/mol)

{"ion_formed": "[CH2-]C(=O)c1ccc2ccc(C(=O)OC)nc2c1", "atom": "C", "deprotonation_enthalpy_kj_per_mol": 1492}